**Deprotonation enthalpies, computed (gas phase, 298.15 K, ±0.019 eV)**

O=C1CC(S)CO1

ion formed,atom,deprotonation enthalpy (eV)
O=C1CC([S-])CO1,S,14.612
O=C1[CH-]C(S)CO1,C,15.494

O=C1CCCO1

ion formed,atom,deprotonation enthalpy (eV)
O=C1[CH-]CCO1,C,16.040

O=C1OCCC1B(O)O

ion formed,atom,deprotonation enthalpy (eV)
O=C1OCC[C-]1B(O)O,C,15.074
O=C1OCCC1B([O-])O,O,15.304